Electron affinities of radicals (computed, isolated molecules, 298.15 K, from a machine-learned potential, ±0.02 eV)

{"radical": "[CH2]C(=O)c1cc(=O)[nH]c(=O)[nH]1", "anion": "[CH2-]C(=O)c1cc(=O)[nH]c(=O)[nH]1", "electron_affinity_ev": 3.087}
{"radical": "CC(=O)C1=CC(=O)[N]C(=O)N1", "anion": "CC(=O)c1cc(=O)[n-]c(=O)[nH]1", "electron_affinity_ev": 4.138}
{"radical": "CC(=O)C1=CC(=O)NC(=O)[N]1", "anion": "CC(=O)c1cc(=O)[nH]c(=O)[n-]1", "electron_affinity_ev": 3.758}
{"radical": "COC(=O)C1=CC(=O)[N]C(=O)N1", "anion": "COC(=O)c1cc(=O)[n-]c(=O)[nH]1", "electron_affinity_ev": 4.087}
{"radical": "COC(=O)C1=CC(=O)NC(=O)[N]1", "anion": "COC(=O)c1cc(=O)[nH]c(=O)[n-]1", "electron_affinity_ev": 3.706}
{"radical": "COc1ccc(C2=CC(=O)[N]C(=O)N2)cc1", "anion": "COc1ccc(-c2cc(=O)[n-]c(=O)[nH]2)cc1", "electron_affinity_ev": 3.833}
{"radical": "COc1ccc(C2=CC(=O)NC(=O)[N]2)cc1", "anion": "COc1ccc(-c2cc(=O)[nH]c(=O)[n-]2)cc1", "electron_affinity_ev": 3.486}
{"radical": "CP(C)C1=CC(=O)[N]C(=O)N1", "anion": "CP(C)c1cc(=O)[n-]c(=O)[nH]1", "electron_affinity_ev": 3.923}
{"radical": "CP(C)C1=CC(=O)NC(=O)[N]1", "anion": "CP(C)c1cc(=O)[nH]c(=O)[n-]1", "electron_affinity_ev": 3.585}
{"radical": "[CH2]S(=O)(=O)c1cc(=O)[nH]c(=O)[nH]1", "anion": "[CH2-]S(=O)(=O)c1cc(=O)[nH]c(=O)[nH]1", "electron_affinity_ev": 3.346}
{"radical": "CS(=O)(=O)C1=CC(=O)[N]C(=O)N1", "anion": "CS(=O)(=O)c1cc(=O)[n-]c(=O)[nH]1", "electron_affinity_ev": 4.401}
{"radical": "CS(=O)(=O)C1=CC(=O)NC(=O)[N]1", "anion": "CS(=O)(=O)c1cc(=O)[nH]c(=O)[n-]1", "electron_affinity_ev": 4.144}
{"radical": "[CH2]S(=O)c1cc(=O)[nH]c(=O)[nH]1", "anion": "[CH2-]S(=O)c1cc(=O)[nH]c(=O)[nH]1", "electron_affinity_ev": 2.938}
{"radical": "CS(=O)C1=CC(=O)[N]C(=O)N1", "anion": "CS(=O)c1cc(=O)[n-]c(=O)[nH]1", "electron_affinity_ev": 4.205}
{"radical": "CS(=O)C1=CC(=O)NC(=O)[N]1", "anion": "CS(=O)c1cc(=O)[nH]c(=O)[n-]1", "electron_affinity_ev": 3.963}
{"radical": "CSC1=CC(=O)[N]C(=O)N1", "anion": "CSc1cc(=O)[n-]c(=O)[nH]1", "electron_affinity_ev": 3.913}
{"radical": "CSC1=CC(=O)NC(=O)[N]1", "anion": "CSc1cc(=O)[nH]c(=O)[n-]1", "electron_affinity_ev": 3.615}
{"radical": "CC1=CC(=O)[N]C(=O)N1", "anion": "Cc1cc(=O)[n-]c(=O)[nH]1", "electron_affinity_ev": 3.819}